# Geometry and vibrations (calculated, gas phase, Å, at the energy minimum)

## OCC[C@@H]1C[C@@H]2C[C@H](S)[C@@H](OCc3ccncn3)C[C@@H]12, C15H22N2O2S

42
OCC[C@@H]1C[C@@H]2C[C@H](S)[C@@H](OCc3ccncn3)C[C@@H]12
O 0.9229 -1.6430 3.1592
C 2.3139 -1.8593 3.3773
C 3.0636 -0.6234 2.9331
C 2.9545 -0.3329 1.4515
C 3.6695 0.9369 0.8946
C 2.5250 1.0213 -0.1353
C 1.8109 2.2180 -0.7127
C 0.5310 1.6649 -1.3664
S -0.4285 3.0883 -1.9666
C -0.3172 0.7743 -0.4453
O -1.3806 0.2788 -1.2507
C -2.5200 -0.0829 -0.5110
C -3.5983 -0.5445 -1.4446
C -3.4362 -0.5842 -2.8225
C -4.5217 -1.0256 -3.5639
N -5.6742 -1.3991 -3.0041
C -5.7135 -1.3219 -1.6740
N -4.7415 -0.9169 -0.8605
C 0.4660 -0.3768 0.2060
C 1.6571 0.2696 0.8647
H 0.4429 -2.3943 3.5107
H 2.6571 -2.7286 2.8072
H 2.5068 -2.0488 4.4362
H 4.1167 -0.7547 3.1968
H 2.6953 0.2348 3.5012
H 3.2615 -1.2049 0.8659
H 4.6909 0.8406 0.5322
H 3.6128 1.7472 1.6240
H 2.7694 0.3291 -0.9490
H 2.3885 2.7590 -1.4639
H 1.5481 2.9245 0.0793
H 0.8177 1.0614 -2.2305
H -1.4471 2.3808 -2.4659
H -0.7357 1.4117 0.3449
H -2.3084 -0.8891 0.1981
H -2.8971 0.7709 0.0631
H -2.5078 -0.2854 -3.2817
H -4.4711 -1.0831 -4.6435
H -6.6396 -1.6222 -1.2021
H -0.1664 -0.9108 0.9143
H 0.7824 -1.0763 -0.5720
H 1.3001 0.9966 1.6058

Vibrational wavenumbers, cm⁻¹: 13, 24, 32, 48, 68, 80, 93, 134, 146, 162, 188, 207, 227, 248, 261, 270, 297, 313, 333, 369, 373, 407, 419, 443, 476, 489, 497, 528, 558, 619, 647, 690, 758, 773, 808, 837, 847, 854, 860, 872, 891, 936, 943, 960, 969, 985, 1007, 1020, 1021, 1034, 1045, 1047, 1061, 1091, 1097, 1112, 1120, 1137, 1142, 1151, 1166, 1169, 1182, 1188, 1200, 1208, 1232, 1234, 1250, 1255, 1258, 1274, 1280, 1285, 1290, 1306, 1319, 1323, 1329, 1340, 1349, 1367, 1383, 1403, 1414, 1420, 1428, 1446, 1457, 1476, 1498, 1499, 1501, 1505, 1512, 1527, 1605, 1633, 2714, 2985, 2991, 3002, 3002, 3008, 3023, 3030, 3031, 3038, 3044, 3048, 3049, 3052, 3074, 3086, 3108, 3118, 3177, 3190, 3233, 3854
Zero-point energy: 223.6 kcal/mol
Entropy at 298.15 K (vibrations below 60 cm^-1 counted as 60): 602.5 J/(mol K)
Rotational constants (GHz): 0.468, 0.151, 0.120

## OCCC1C[C@@H]2CCCC[C@H]2C1, C11H20O

32
OCCC1C[C@@H]2CCCC[C@H]2C1
O -0.9387 -1.4857 -4.0554
C -0.7143 -0.1062 -3.7843
C -1.3334 0.2117 -2.4411
C -0.7081 -0.5527 -1.2819
C -1.4830 -0.3514 0.0383
C -0.4041 -0.4024 1.1093
C -0.7260 0.1013 2.5031
C 0.5429 0.0786 3.3580
C 1.6860 0.8609 2.7102
C 1.9825 0.3770 1.2893
C 0.7098 0.4171 0.4649
C 0.7527 -0.1234 -0.9639
H -0.5280 -1.7006 -4.8934
H -1.1720 0.5136 -4.5604
H 0.3586 0.1083 -3.7678
H -1.2402 1.2869 -2.2596
H -2.4014 -0.0144 -2.4951
H -0.7213 -1.6117 -1.5388
H -1.9485 0.6402 0.0498
H -2.2750 -1.0885 0.1717
H -0.0450 -1.4382 1.1893
H -1.5092 -0.4998 2.9699
H -1.1045 1.1268 2.4344
H 0.8560 -0.9610 3.4950
H 0.3377 0.4785 4.3523
H 2.5818 0.7901 3.3293
H 1.4130 1.9198 2.6706
H 2.7669 0.9875 0.8366
H 2.3543 -0.6527 1.3197
H 0.3568 1.4573 0.4340
H 1.1293 0.6167 -1.6724
H 1.4244 -0.9833 -1.0114

Vibrational wavenumbers, cm⁻¹: 27, 56, 125, 140, 188, 196, 244, 285, 322, 327, 354, 405, 439, 467, 486, 525, 578, 607, 777, 806, 840, 855, 858, 882, 929, 935, 943, 959, 970, 1010, 1054, 1064, 1071, 1079, 1096, 1113, 1119, 1138, 1141, 1158, 1176, 1212, 1232, 1244, 1259, 1267, 1287, 1294, 1302, 1313, 1327, 1339, 1345, 1347, 1367, 1375, 1377, 1386, 1402, 1405, 1412, 1455, 1476, 1487, 1491, 1492, 1496, 1503, 1506, 1528, 2968, 2980, 3004, 3010, 3011, 3014, 3017, 3020, 3021, 3033, 3043, 3063, 3065, 3066, 3071, 3072, 3077, 3081, 3093, 3861
Zero-point energy: 186.2 kcal/mol
Entropy at 298.15 K (vibrations below 60 cm^-1 counted as 60): 444.6 J/(mol K)
Rotational constants (GHz): 2.407, 0.437, 0.397

## OCC[C@@H]1C[C@@H]2CCCC[C@H]2N1, C10H19NO

31
OCC[C@@H]1C[C@@H]2CCCC[C@H]2N1
O 0.0303 0.8776 -3.6564
C 0.5358 2.0820 -3.1159
C 1.1147 1.8888 -1.7232
C 0.0568 1.6277 -0.6595
C 0.6776 1.3703 0.7402
C -0.0605 0.1389 1.2470
C 0.5947 -0.7619 2.2761
C -0.3060 -1.9777 2.5097
C -0.6402 -2.7101 1.2080
C -1.2481 -1.7839 0.1497
C -0.3149 -0.6130 -0.0534
N -0.7579 0.4178 -0.9955
H -0.4236 0.4397 -2.9184
H -0.2470 2.8517 -3.0811
H 1.3084 2.4365 -3.7976
H 1.6794 2.7795 -1.4335
H 1.8186 1.0524 -1.7506
H -0.6177 2.4861 -0.6298
H 0.5840 2.2335 1.3973
H 1.7422 1.1456 0.6346
H -1.0422 0.4474 1.6316
H 0.7737 -0.2331 3.2137
H 1.5695 -1.0892 1.8999
H -1.2354 -1.6405 2.9783
H 0.1651 -2.6696 3.2091
H 0.2762 -3.1483 0.8022
H -1.3188 -3.5385 1.4129
H -1.4130 -2.3228 -0.7840
H -2.2202 -1.4139 0.4936
H 0.6483 -0.9945 -0.4168
H -1.7298 0.6214 -0.7883

Vibrational wavenumbers, cm⁻¹: 43, 68, 116, 180, 211, 234, 282, 321, 336, 366, 396, 447, 472, 512, 536, 592, 672, 700, 796, 815, 844, 860, 874, 879, 918, 940, 951, 954, 979, 1012, 1053, 1064, 1076, 1081, 1114, 1119, 1125, 1140, 1157, 1177, 1203, 1227, 1244, 1253, 1276, 1284, 1295, 1320, 1323, 1336, 1345, 1366, 1375, 1379, 1385, 1390, 1395, 1408, 1409, 1463, 1469, 1490, 1493, 1496, 1499, 1502, 1507, 1524, 2970, 2976, 2990, 3012, 3016, 3021, 3022, 3027, 3036, 3043, 3073, 3073, 3078, 3081, 3082, 3085, 3104, 3490, 3609
Zero-point energy: 179.9 kcal/mol
Entropy at 298.15 K (vibrations below 60 cm^-1 counted as 60): 431.5 J/(mol K)
Rotational constants (GHz): 1.966, 0.536, 0.454

## OCC[C@@H]1C[C@H]2CCCC[C@@H]2N1, C10H19NO

31
OCC[C@@H]1C[C@H]2CCCC[C@@H]2N1
O -1.0018 1.0069 2.7996
C -2.0927 1.2699 1.9383
C -1.7517 2.2944 0.8656
C -0.7503 1.7978 -0.1742
C -1.2294 0.5580 -0.9731
C -0.2787 -0.5546 -0.5460
C -0.0442 -1.7303 -1.4736
C 1.0454 -2.6257 -0.8772
C 2.3263 -1.8485 -0.5660
C 2.0652 -0.6409 0.3391
C 1.0062 0.2202 -0.3132
N 0.5193 1.3530 0.4695
H -0.2259 0.9734 2.2166
H -2.4472 0.3425 1.4707
H -2.9060 1.6447 2.5593
H -1.3565 3.1864 1.3575
H -2.6660 2.5905 0.3438
H -0.5498 2.6149 -0.8741
H -2.2756 0.3267 -0.7782
H -1.1247 0.7392 -2.0443
H -0.5958 -0.9360 0.4318
H -0.9630 -2.2992 -1.6255
H 0.2728 -1.3626 -2.4550
H 0.6666 -3.0707 0.0474
H 1.2692 -3.4502 -1.5554
H 2.7666 -1.4980 -1.5043
H 3.0595 -2.5106 -0.1045
H 2.9877 -0.0800 0.5019
H 1.7026 -0.9685 1.3172
H 1.3820 0.5476 -1.2978
H 1.1902 2.1094 0.5045

Vibrational wavenumbers, cm⁻¹: 39, 78, 133, 183, 237, 245, 278, 326, 348, 376, 407, 439, 475, 502, 557, 586, 649, 730, 785, 804, 846, 859, 861, 887, 908, 938, 950, 958, 968, 1005, 1059, 1069, 1072, 1082, 1114, 1118, 1129, 1141, 1150, 1172, 1201, 1235, 1245, 1252, 1265, 1278, 1296, 1311, 1337, 1351, 1355, 1368, 1374, 1382, 1383, 1388, 1401, 1411, 1425, 1441, 1474, 1490, 1493, 1496, 1501, 1504, 1508, 1528, 2916, 2982, 3002, 3006, 3018, 3020, 3027, 3028, 3028, 3050, 3073, 3074, 3076, 3079, 3080, 3085, 3103, 3530, 3596
Zero-point energy: 180.0 kcal/mol
Entropy at 298.15 K (vibrations below 60 cm^-1 counted as 60): 426.7 J/(mol K)
Rotational constants (GHz): 1.706, 0.600, 0.558

## OCC[C@@H]1C[C@H]2CCCC[C@H]2N1, C10H19NO

31
OCC[C@@H]1C[C@H]2CCCC[C@H]2N1
O -3.4267 -0.4644 0.5486
C -2.7556 -1.6740 0.8429
C -1.8918 -2.1465 -0.3183
C -0.6382 -1.3016 -0.5472
C 0.4565 -1.5378 0.5133
C 1.1217 -0.1757 0.6793
C 2.1482 0.0931 -0.4202
C 2.5161 1.5687 -0.5148
C 1.2731 2.4050 -0.7944
C 0.2344 2.2139 0.3072
C -0.0942 0.7520 0.5664
N -0.9261 0.1606 -0.4994
H -2.7554 0.0912 0.1208
H -2.1487 -1.5678 1.7510
H -3.5225 -2.4173 1.0572
H -1.5796 -3.1807 -0.1476
H -2.5124 -2.1390 -1.2161
H -0.2408 -1.5470 -1.5344
H 1.1509 -2.3193 0.2040
H 0.0014 -1.8509 1.4544
H 1.6005 -0.0678 1.6555
H 3.0334 -0.5195 -0.2395
H 1.7417 -0.2294 -1.3845
H 3.2630 1.7224 -1.2948
H 2.9663 1.8951 0.4276
H 0.8599 2.1163 -1.7660
H 1.5282 3.4621 -0.8743
H 0.6273 2.6391 1.2339
H -0.6850 2.7551 0.0770
H -0.6652 0.6828 1.4977
H -0.6805 0.5810 -1.3851

Vibrational wavenumbers, cm⁻¹: 48, 70, 123, 167, 206, 240, 260, 334, 348, 378, 404, 439, 479, 556, 604, 649, 665, 716, 783, 804, 818, 843, 871, 874, 909, 916, 946, 961, 972, 1003, 1022, 1041, 1058, 1068, 1097, 1103, 1114, 1129, 1150, 1182, 1199, 1227, 1243, 1248, 1271, 1284, 1303, 1314, 1341, 1350, 1358, 1368, 1374, 1379, 1388, 1389, 1401, 1410, 1413, 1459, 1476, 1485, 1492, 1495, 1496, 1497, 1508, 1525, 2981, 3010, 3014, 3015, 3023, 3025, 3035, 3038, 3042, 3053, 3072, 3077, 3078, 3080, 3084, 3084, 3098, 3539, 3606
Zero-point energy: 180.1 kcal/mol
Entropy at 298.15 K (vibrations below 60 cm^-1 counted as 60): 429.3 J/(mol K)
Rotational constants (GHz): 1.874, 0.615, 0.524

## OCC[C@@H]1C[C@@H]2CCCNC[C@H]2N1, C10H20N2O

33
OCC[C@@H]1C[C@@H]2CCCNC[C@H]2N1
O 1.4745 -3.1381 -2.2386
C 2.3425 -2.0796 -2.5941
C 2.5731 -1.0906 -1.4617
C 1.3096 -0.3555 -1.0580
C 1.4639 0.7581 -0.0285
C 0.0168 0.9824 0.3995
C -0.1835 1.6779 1.7372
C -1.6374 2.0472 2.0265
C -2.6756 0.9372 1.8249
N -2.9003 0.5405 0.4384
C -2.0183 -0.4835 -0.1086
C -0.5748 -0.4391 0.3871
N 0.3131 -1.2707 -0.4599
H 0.6839 -2.7361 -1.8545
H 1.9554 -1.5397 -3.4668
H 3.2848 -2.5416 -2.8847
H 3.3183 -0.3584 -1.7824
H 2.9842 -1.6160 -0.5941
H 0.8592 0.0758 -1.9602
H 2.0623 0.3983 0.8153
H 1.9362 1.6557 -0.4286
H -0.4760 1.5711 -0.3837
H 0.1941 1.0197 2.5264
H 0.4220 2.5865 1.7751
H -1.7140 2.4151 3.0528
H -1.9282 2.8826 1.3811
H -2.4087 0.0469 2.3981
H -3.6240 1.2899 2.2345
H -2.8910 1.3603 -0.1505
H -2.4300 -1.4719 0.1078
H -2.0111 -0.3794 -1.1947
H -0.5427 -0.8345 1.4055
H 0.8218 -1.9106 0.1395

Vibrational wavenumbers, cm⁻¹: 60, 71, 108, 143, 161, 204, 232, 269, 287, 323, 347, 369, 431, 448, 474, 523, 542, 574, 630, 679, 695, 805, 815, 846, 877, 882, 900, 910, 929, 967, 982, 1007, 1029, 1062, 1071, 1089, 1090, 1117, 1121, 1124, 1140, 1162, 1174, 1189, 1222, 1238, 1253, 1262, 1270, 1286, 1331, 1336, 1344, 1348, 1353, 1359, 1382, 1388, 1394, 1398, 1398, 1405, 1420, 1459, 1472, 1480, 1482, 1493, 1497, 1499, 1507, 1513, 1520, 2988, 2992, 2996, 3009, 3012, 3018, 3022, 3027, 3030, 3035, 3058, 3065, 3072, 3076, 3084, 3092, 3092, 3496, 3550, 3698
Zero-point energy: 191.0 kcal/mol
Entropy at 298.15 K (vibrations below 60 cm^-1 counted as 60): 455.1 J/(mol K)
Rotational constants (GHz): 1.762, 0.428, 0.365